Calculated enthalpies of homolysis (isolated molecules, 298.15 K, ±2 kJ/mol)

C#Cc1ccc2ccc(SC)cc2n1:

bond	radicals formed	enthalpy of homolysis (kJ/mol)
C-H	[C]#Cc1ccc2ccc(SC)cc2n1 + hydrogen atom, [H]	554
C-C	[C]#C + CSc1ccc2cc[c]nc2c1	553
C-H	C#Cc1ccc2ccc(SC)[c]c2n1 + hydrogen atom, [H]	480
C-H	C#Cc1[c]cc2ccc(SC)cc2n1 + hydrogen atom, [H]	478
C-H	C#Cc1ccc2c[c]c(SC)cc2n1 + hydrogen atom, [H]	475
C-H	C#Cc1ccc2[c]cc(SC)cc2n1 + hydrogen atom, [H]	472
C-H	C#Cc1c[c]c2ccc(SC)cc2n1 + hydrogen atom, [H]	471
C-H	C#Cc1ccc2ccc(S[CH2])cc2n1 + hydrogen atom, [H]	396
C-S	C#Cc1ccc2cc[c]cc2n1 + C[S]	367
C-S	C#Cc1ccc2ccc([S])cc2n1 + methyl radical, [CH3]	289

C#Cc1ccc2ccc(SC)nc2c1:

bond	radicals formed	enthalpy of homolysis (kJ/mol)
C-C	[C]#C + CSc1ccc2cc[c]cc2n1	584
C-H	[C]#Cc1ccc2ccc(SC)nc2c1 + hydrogen atom, [H]	547
C-H	C#Cc1[c]c2nc(SC)ccc2cc1 + hydrogen atom, [H]	486
C-H	C#Cc1[c]cc2ccc(SC)nc2c1 + hydrogen atom, [H]	479
C-H	C#Cc1ccc2c[c]c(SC)nc2c1 + hydrogen atom, [H]	476
C-H	C#Cc1c[c]c2ccc(SC)nc2c1 + hydrogen atom, [H]	473
C-H	C#Cc1ccc2[c]cc(SC)nc2c1 + hydrogen atom, [H]	471
C-H	C#Cc1ccc2ccc(S[CH2])nc2c1 + hydrogen atom, [H]	396
C-S	C#Cc1ccc2cc[c]nc2c1 + C[S]	355
C-S	C#Cc1ccc2ccc([S])nc2c1 + methyl radical, [CH3]	316

C#Cc1ccc2ccc([N+](=O)[O-])cc2n1:

bond	radicals formed	enthalpy of homolysis (kJ/mol)
C-H	[C]#Cc1ccc2ccc([N+](=O)[O-])cc2n1 + hydrogen atom, [H]	560
C-C	[C]#C + O=[N+]([O-])c1ccc2cc[c]nc2c1	554
C-H	C#Cc1ccc2ccc([N+](=O)[O-])[c]c2n1 + hydrogen atom, [H]	494
C-H	C#Cc1ccc2c[c]c([N+](=O)[O-])cc2n1 + hydrogen atom, [H]	485
C-H	C#Cc1[c]cc2ccc([N+](=O)[O-])cc2n1 + hydrogen atom, [H]	478
C-H	C#Cc1ccc2[c]cc([N+](=O)[O-])cc2n1 + hydrogen atom, [H]	475
C-H	C#Cc1c[c]c2ccc([N+](=O)[O-])cc2n1 + hydrogen atom, [H]	473
C-N	C#Cc1ccc2cc[c]cc2n1 + O=[N+][O-]	303